# Calculated conformers (gas phase, atoms numbered as in the SMILES, hydrogens last, machine-learned potential, ±0.1 kcal/mol)

## CC(=O)/C=C/n1ncc(OC(F)(F)F)c1C

{"conformer": "1", "shape": "C1-C2-C4-C5 -179°; C4-C5-N6-N7 1°; C8-C9-O10-C11 -85°; C9-O10-C11-F12 -61°", "energy_above_the_lowest_kcal_per_mol": 0.00}
{"conformer": "2", "shape": "C1-C2-C4-C5 -180°; C4-C5-N6-N7 0°; C8-C9-O10-C11 12°; C9-O10-C11-F12 -64°", "energy_above_the_lowest_kcal_per_mol": 1.26}
{"conformer": "3", "shape": "C1-C2-C4-C5 1°; C4-C5-N6-N7 -175°; C8-C9-O10-C11 87°; C9-O10-C11-F12 -60°", "energy_above_the_lowest_kcal_per_mol": 1.75}

## CC(=O)C/C(=N/O)[C@]12CC[C@@H]1NCNC2

{"conformer": "1", "shape": "C1-C2-C4-C5 -173°; C2-C4-C5-N6 83°; C5-N6-O7-H21 179°; C4-C5-C8-C9 -84°; C5 on C8 axial; C9 on C8 equatorial; C10 on C11 equatorial; hydrogen bond N12-H···O7 2.03 Å", "energy_above_the_lowest_kcal_per_mol": 0.00}
{"conformer": "2", "shape": "C1-C2-C4-C5 156°; C2-C4-C5-N6 106°; C5-N6-O7-H21 179°; C4-C5-C8-C9 118°; C5 on C8 axial; C9 on C8 equatorial; C10 on C11 equatorial", "energy_above_the_lowest_kcal_per_mol": 0.08}
{"conformer": "3", "shape": "C1-C2-C4-C5 -51°; C2-C4-C5-N6 90°; C5-N6-O7-H21 -180°; C4-C5-C8-C9 -88°; C5 on C8 axial; C9 on C8 equatorial; C10 on C11 equatorial; hydrogen bond N12-H···O7 2.04 Å", "energy_above_the_lowest_kcal_per_mol": 0.48}
{"conformer": "4", "shape": "C1-C2-C4-C5 -82°; C2-C4-C5-N6 2°; C5-N6-O7-H21 178°; C4-C5-C8-C9 111°; C5 on C8 axial; C9 on C8 equatorial; C10 on C11 equatorial", "energy_above_the_lowest_kcal_per_mol": 1.60}
{"conformer": "5", "shape": "C1-C2-C4-C5 -68°; C2-C4-C5-N6 -24°; C5-N6-O7-H21 179°; C4-C5-C8-C9 -83°; C5 on C8 axial; C9 on C8 equatorial; C10 on C11 equatorial; hydrogen bond N12-H···O7 2.03 Å", "energy_above_the_lowest_kcal_per_mol": 1.60}

## CC(=O)C/C(=N\O)[C@]12CC[C@H]1NCNC2

{"conformer": "1", "shape": "C1-C2-C4-C5 146°; C2-C4-C5-N6 -70°; C5-N6-O7-H21 176°; C4-C5-C8-C9 -51°", "energy_above_the_lowest_kcal_per_mol": 0.00}
{"conformer": "2", "shape": "C1-C2-C4-C5 63°; C2-C4-C5-N6 -94°; C5-N6-O7-H21 -178°; C4-C5-C8-C9 -52°", "energy_above_the_lowest_kcal_per_mol": 0.47}
{"conformer": "3", "shape": "C1-C2-C4-C5 -165°; C2-C4-C5-N6 -93°; C5-N6-O7-H21 180°; C4-C5-C8-C9 165°", "energy_above_the_lowest_kcal_per_mol": 1.15}
{"conformer": "4", "shape": "C1-C2-C4-C5 -143°; C2-C4-C5-N6 67°; C5-N6-O7-H21 -176°; C4-C5-C8-C9 143°; C5 on C8 axial; C9 on C8 axial; C10 on C11 axial", "energy_above_the_lowest_kcal_per_mol": 2.36}

## CC(=O)C/C(=N\O)[C@]12CC[C@@H]1NCNC2

{"conformer": "1", "shape": "C1-C2-C4-C5 -150°; C2-C4-C5-N6 67°; C5-N6-O7-H21 -178°; C4-C5-C8-C9 -80°; C5 on C8 axial; C9 on C8 equatorial; C10 on C11 equatorial; hydrogen bond N12-H···N6 2.26 Å", "energy_above_the_lowest_kcal_per_mol": 0.00}
{"conformer": "2", "shape": "C1-C2-C4-C5 46°; C2-C4-C5-N6 -90°; C5-N6-O7-H21 -178°; C4-C5-C8-C9 -68°; C5 on C8 axial; C9 on C8 equatorial; C10 on C11 equatorial; hydrogen bond N12-H···N6 2.25 Å", "energy_above_the_lowest_kcal_per_mol": 2.45}
{"conformer": "3", "shape": "C1-C2-C4-C5 -38°; C2-C4-C5-N6 -55°; C5-N6-O7-H21 178°; C4-C5-C8-C9 -73°; C5 on C8 axial; C9 on C8 equatorial; C10 on C11 equatorial; hydrogen bond N12-H···N6 2.25 Å", "energy_above_the_lowest_kcal_per_mol": 2.93}
{"conformer": "4", "shape": "C1-C2-C4-C5 180°; C2-C4-C5-N6 -78°; C5-N6-O7-H21 178°; C4-C5-C8-C9 96°; C5 on C8 axial; C9 on C8 equatorial; C10 on C11 equatorial; hydrogen bond N14-H···O3 2.10 Å", "energy_above_the_lowest_kcal_per_mol": 4.07}
{"conformer": "5", "shape": "C1-C2-C4-C5 165°; C2-C4-C5-N6 92°; C5-N6-O7-H21 -179°; C4-C5-C8-C9 -158°; C5 on C8 axial; C9 on C8 equatorial; C10 on C11 equatorial; hydrogen bond N12-H···O3 2.10 Å", "energy_above_the_lowest_kcal_per_mol": 5.05}